**Binding of pairs of molecules (computed, isolated molecules, best geometry found, against the relaxed molecules far apart, ±0.1 kcal/mol)**

pair: interaction energy (kcal/mol); closest contact
O=C(O)CCl with trimethylamine, CN(C)C: -14.4; H···N 1.63 Å
dimethyl sulfone, CS(C)(=O)=O with cyclopentane, C1CCCC1: -2.7; O···H 2.67 Å